Computed conformers of C[Si](C)(C)N(C(=O)[C@@H]1[C@@H]2CCCC[C@H]2[C@@H]1NO)[Si](C)(C)C (gas phase, atoms numbered as in the SMILES, hydrogens last, ±0.004 eV)

conformer,shape,relative energy (eV)
1,C1-Si2-N5-C6 -79°; Si2-N5-C6-O7 17°; N5-C6-C8-C9 -125°; C14-C15-N16-O17 67°; C15-N16-O17-H44 125°; C8 on C9 equatorial; C15 on C14 equatorial; hydrogen bond N16-H···O7 2.24 Å,0.000
2,C1-Si2-N5-C6 110°; Si2-N5-C6-O7 -165°; N5-C6-C8-C9 -99°; C14-C15-N16-O17 65°; C15-N16-O17-H44 125°; C8 on C9 equatorial; C15 on C14 equatorial; hydrogen bond N16-H···O7 2.13 Å,0.006
3,C1-Si2-N5-C6 -165°; Si2-N5-C6-O7 -14°; N5-C6-C8-C9 -108°; C14-C15-N16-O17 -166°; C15-N16-O17-H44 -128°; hydrogen bond N16-H···O7 2.14 Å,0.106
4,C1-Si2-N5-C6 7°; Si2-N5-C6-O7 165°; N5-C6-C8-C9 -75°; C14-C15-N16-O17 -41°; C15-N16-O17-H44 -55°; C8 on C9 equatorial; C15 on C14 equatorial; hydrogen bond O17-H···O7 1.75 Å,0.114